Computed conformers of C[C@@]1(OCCBr)CC[C@@H]([Si](C)(C)C)[C@H]1Cc1cc(Cl)cc(N)c1N (isolated molecules, atoms numbered as in the SMILES, hydrogens last, from a machine-learned potential, ±0.004 eV)

conformer	shape	ΔE (eV)
1	C1-C2-O3-C4 -179°; C2-O3-C4-C5 108°; O3-C4-C5-Br6 175°; C8-C9-Si10-C11 -174°; C9-C14-C15-C16 -77°	0.000
2	C1-C2-O3-C4 54°; C2-O3-C4-C5 -106°; O3-C4-C5-Br6 -177°; C8-C9-Si10-C11 -55°; C9-C14-C15-C16 -177°	0.032
3	C1-C2-O3-C4 56°; C2-O3-C4-C5 172°; O3-C4-C5-Br6 -68°; C8-C9-Si10-C11 -54°; C9-C14-C15-C16 179°	0.071
4	C1-C2-O3-C4 -38°; C2-O3-C4-C5 -147°; O3-C4-C5-Br6 70°; C8-C9-Si10-C11 -55°; C9-C14-C15-C16 -73°	0.096
5	C1-C2-O3-C4 64°; C2-O3-C4-C5 91°; O3-C4-C5-Br6 57°; C8-C9-Si10-C11 63°; C9-C14-C15-C16 -74°	0.103